Calculated enthalpies of isomers (isolated molecules, 298.15 K):

C11H12N4O2 (±0.7 kcal/mol):

isomer: ΔH relative to the lowest isomer listed (kcal/mol)
O=C(O)[C@H]1CCCCc2cc3nn[nH]c3nc21: 0.0
COC(=O)N(Cc1cccnc1)c1cn[nH]c1: 13.1
O=C(Nc1cnnc(CCO)c1)c1ccc[nH]1: 15.4
C=C(CN)c1ccc2[nH]nnc2c1C(=O)OC: 30.8
CCc1cc(OC(=O)c2nccnn2)c(C)[nH]1: 36.6

C13H19F2NO (±0.7 kcal/mol):

Cc1cc(CCOC(C)(C)C)nc(C(F)F)c1: 0.0
CC[C@H](C(C)C)N(O)c1cccc(C(F)F)c1: 36.0

C9H15BrO (±0.2 kcal/mol):

CC(=O)C[C@@H]1CC[C@H](Br)CC1: 0.0
CC(=O)C[C@@H]1CC[C@@H](Br)CC1: 0.1

C16H31NOS (±0.3 kcal/mol):

CSC1CCN([C@H](C)[C@@H]2CCCC[C@@]2(C)CO)CC1: 0.0
CSC1CCN([C@H](C)[C@H]2CCCC[C@]2(C)CO)CC1: 4.0
CSC1CCN([C@H](C)[C@@H]2CCCC[C@]2(C)CO)CC1: 4.6